# Electron affinities of radicals, computed (gas phase, 298.15 K, machine-learned potential, ±0.6 kcal/mol)

radical                    anion                       electron affinity (kcal/mol)
CCC[N]c1cccc(-c2ccccc2)c1  CCC[N-]c1cccc(-c2ccccc2)c1  42.0